Calculated heats of reaction (gas phase, 298.15 K, ±1.8 to 5 kJ/mol)

reaction: ΔH (kJ/mol)
- C(=CCCc1ccccc1)CCc1ccccc1 + C=CC=C (1,3-butadiene) ⇌ C1=CCC(CCc2ccccc2)C(CCc2ccccc2)C1: -154
- C(=CCCc1ccccc1)CCc1ccccc1 + BrBr (bromine) ⇌ BrC(CCc1ccccc1)C(Br)CCc1ccccc1: -123
- C(=CCCc1ccccc1)CCc1ccccc1 + O[N+](=O)[O-] (nitric acid) ⇌ O=[N+]([O-])c1ccccc1CCC=CCCc1ccccc1 + O (water): -111
- C(=CCCc1ccccc1)CCc1ccccc1 + ClCl (chlorine) ⇌ ClC(CC=CCCc1ccccc1)c1ccccc1 + Cl (hydrogen chloride): -118
- C(=CCCc1ccccc1)CCc1ccccc1 + O[N+](=O)[O-] (nitric acid) ⇌ O=[N+]([O-])c1ccc(CCC=CCCc2ccccc2)cc1 + O (water): -132
- C(=CCCc1ccccc1)CCc1ccccc1 + O (water) ⇌ OC(CCCc1ccccc1)CCc1ccccc1: -35
- C(=CCCc1ccccc1)CCc1ccccc1 + C (methane) ⇌ CC=CCCc1ccccc1 + CCc1ccccc1 (ethylbenzene): 22
- C(=CCCc1ccccc1)CCc1ccccc1 + [H][H] (hydrogen) ⇌ c1ccc(CCCCCCc2ccccc2)cc1: -113
- C#Cc1cc(S(C)(=O)=O)nc(C2CC2)n1 + C (methane) ⇌ C#C (acetylene) + Cc1cc(S(C)(=O)=O)nc(C2CC2)n1: 11
- C#Cc1cc(S(C)(=O)=O)nc(C2CC2)n1 + [H][H] (hydrogen) ⇌ C=Cc1cc(S(C)(=O)=O)nc(C2CC2)n1: -191
- C#Cc1cc(S(C)(=O)=O)nc(C2CC2)n1 + [H][H] (hydrogen) ⇌ C#Cc1cc(S(C)(=O)=O)nc(C(C)C)n1: -147
- C#Cc1cc(S(C)(=O)=O)nc(C2CC2)n1 + ClCl (chlorine) ⇌ C#Cc1cc(S(C)(=O)=O)nc(C2CC2Cl)n1 + Cl (hydrogen chloride): -115
- C#Cc1cc(S(C)(=O)=O)nc(C2CC2)n1 + ClCl (chlorine) ⇌ C#Cc1nc(C2CC2)nc(S(C)(=O)=O)c1Cl + Cl (hydrogen chloride): -96
- C#Cc1cc(S(C)(=O)=O)nc(C2CC2)n1 + [H][H] (hydrogen) ⇌ C#Cc1cc(S(C)(=O)=O)nc(CCC)n1: -142
- C#Cc1cc(S(C)(=O)=O)nc(C2CC2)n1 + ClCl (chlorine) ⇌ C#Cc1cc(S(C)(=O)=O)nc(C2(Cl)CC2)n1 + Cl (hydrogen chloride): -107
- C#Cc1cc(S(C)(=O)=O)nc(C2CC2)n1 + O[N+](=O)[O-] (nitric acid) ⇌ C#Cc1nc(C2CC2)nc(S(C)(=O)=O)c1[N+](=O)[O-] + O (water): -69
- c1coc(N2CCCO2)c1 + O[N+](=O)[O-] (nitric acid) ⇌ O=[N+]([O-])c1coc(N2CCCO2)c1 + O (water): -120
- c1coc(N2CCCO2)c1 + ClCl (chlorine) ⇌ Clc1ccoc1N1CCCO1 + Cl (hydrogen chloride): -101
- c1coc(N2CCCO2)c1 + ClCl (chlorine) ⇌ ClC1CCON1c1ccco1 + Cl (hydrogen chloride): -126
- c1coc(N2CCCO2)c1 + ClCl (chlorine) ⇌ Clc1ccc(N2CCCO2)o1 + Cl (hydrogen chloride): -114
- c1coc(N2CCCO2)c1 + ClCl (chlorine) ⇌ ClC1CON(c2ccco2)C1 + Cl (hydrogen chloride): -118
- c1coc(N2CCCO2)c1 + O[N+](=O)[O-] (nitric acid) ⇌ O=[N+]([O-])c1ccc(N2CCCO2)o1 + O (water): -118
- N#CC1CCC=CC1c1ccco1 + O (water) ⇌ N#CC1CCC(O)CC1c1ccco1: -47
- N#CC1CCC=CC1c1ccco1 + ClCl (chlorine) ⇌ N#CC1CCC=CC1c1occc1Cl + Cl (hydrogen chloride): -107
- N#CC1CCC=CC1c1ccco1 + C (methane) ⇌ C#N (hydrogen cyanide) + CC1CCC=CC1c1ccco1: 40
- N#CC1CCC=CC1c1ccco1 + [H][H] (hydrogen) ⇌ N#CC1CCCCC1c1ccco1: -120
- N#CC1CCC=CC1c1ccco1 + Br (hydrogen bromide) ⇌ N#CC1CCC(Br)CC1c1ccco1: -77
- N#CC1CCC=CC1c1ccco1 + O[N+](=O)[O-] (nitric acid) ⇌ N#CC1CCC=CC1c1ccc([N+](=O)[O-])o1 + O (water): -104
- N#CC1CCC=CC1c1ccco1 + O (water) ⇌ NC(=O)C1CCC=CC1c1ccco1: -74
- N#CC1CCC=CC1c1ccco1 + ClCl (chlorine) ⇌ N#CC1CCC=CC1(Cl)c1ccco1 + Cl (hydrogen chloride): -117
- CC(=O)Nc1coc(CO)n1 ⇌ CC(=O)Nc1coc(C=O)n1 + [H][H] (hydrogen): 82
- CC(=O)Nc1coc(CO)n1 + O (water) ⇌ CC(=O)O (acetic acid) + Nc1coc(CO)n1: 19
- CC(=O)Nc1coc(CO)n1 + ClCl (chlorine) ⇌ CC(=O)Nc1coc(C(O)Cl)n1 + Cl (hydrogen chloride): -129
- CC(=O)Nc1coc(CO)n1 + ClCl (chlorine) ⇌ CC(=O)Nc1nc(CO)oc1Cl + Cl (hydrogen chloride): -86
- CC(=O)Nc1coc(CO)n1 + C (methane) ⇌ CC (ethane) + O=CNc1coc(CO)n1: 39
- CC(=O)Nc1coc(CO)n1 + O[N+](=O)[O-] (nitric acid) ⇌ CC(=O)Nc1nc(CO)oc1[N+](=O)[O-] + O (water): -88
- CC(=O)Nc1coc(CO)n1 + ClCl (chlorine) ⇌ O=C(CCl)Nc1coc(CO)n1 + Cl (hydrogen chloride): -110
- C=C(C)C=CCl + Cl (hydrogen chloride) ⇌ C=C(C)C(Cl)CCl: -49
- C=C(C)C=CCl + O (water) ⇌ C=C(C)C(O)CCl: -31
- C=C(C)C=CCl + BrBr (bromine) ⇌ CC(Br)(C=CCl)CBr: -100
- C=C(C)C=CCl + C=CC=C (1,3-butadiene) ⇌ CC1(C=CCl)CC=CCC1: -146
- C=C(C)C=CCl + [H][H] (hydrogen) ⇌ C=C(C)CCCl: -108
- C=C(C)C=CCl + C=C (ethylene) ⇌ CC1=CC(Cl)CCC1: -180
- C=C(C)C=CCl + [H][H] (hydrogen) ⇌ CC(C)C=CCl: -106
- C=C(C)C=CCl + BrBr (bromine) ⇌ C=C(C)C(Br)C(Cl)Br: -86
- C#CCC=Cc1cccc(O)c1 + ClCl (chlorine) ⇌ C#CCC=Cc1cccc(O)c1Cl + Cl (hydrogen chloride): -126
- C#CCC=Cc1cccc(O)c1 + [H][H] (hydrogen) ⇌ C#CCCCc1cccc(O)c1: -117
- C#CCC=Cc1cccc(O)c1 + Cl (hydrogen chloride) ⇌ C#CCCC(Cl)c1cccc(O)c1: -57
- C#CCC=Cc1cccc(O)c1 + ClCl (chlorine) ⇌ C#CCC=Cc1cc(O)ccc1Cl + Cl (hydrogen chloride): -118
- C#CCC=Cc1cccc(O)c1 + Br (hydrogen bromide) ⇌ C#CCC(Br)Cc1cccc(O)c1: -67
- C#CCC=Cc1cccc(O)c1 + O (water) ⇌ C#CCC(O)Cc1cccc(O)c1: -45
- C#CCC=Cc1cccc(O)c1 + O[N+](=O)[O-] (nitric acid) ⇌ C#CCC=Cc1ccc([N+](=O)[O-])c(O)c1 + O (water): -144
- C#CCC=Cc1cccc(O)c1 + ClCl (chlorine) ⇌ C#CC(Cl)C=Cc1cccc(O)c1 + Cl (hydrogen chloride): -109
- COC(=O)c1cccc(OCC(=O)O)c1 + ClCl (chlorine) ⇌ O=C(O)COc1cccc(C(=O)OCCl)c1 + Cl (hydrogen chloride): -112
- COC(=O)c1cccc(OCC(=O)O)c1 + O (water) ⇌ CO (methanol) + O=C(O)COc1cccc(C(=O)O)c1: 21
- COC(=O)c1cccc(OCC(=O)O)c1 + ClCl (chlorine) ⇌ COC(=O)c1ccc(Cl)c(OCC(=O)O)c1 + Cl (hydrogen chloride): -115
- COC(=O)c1cccc(OCC(=O)O)c1 + C (methane) ⇌ COC=O (methyl formate) + Cc1cccc(OCC(=O)O)c1: 43
- COC(=O)c1cccc(OCC(=O)O)c1 + O[N+](=O)[O-] (nitric acid) ⇌ COC(=O)c1cccc(OCC(=O)O)c1[N+](=O)[O-] + O (water): -82
- COC(=O)c1cccc(OCC(=O)O)c1 + CO (methanol) ⇌ COC(=O)COc1cccc(C(=O)OC)c1 + O (water): -22
- COC(=O)c1cccc(OCC(=O)O)c1 + ClCl (chlorine) ⇌ COC(=O)c1cccc(OC(Cl)C(=O)O)c1 + Cl (hydrogen chloride): -111
- COC(=O)c1cccc(OCC(=O)O)c1 + O[N+](=O)[O-] (nitric acid) ⇌ COC(=O)c1ccc([N+](=O)[O-])c(OCC(=O)O)c1 + O (water): -99